Interaction energies, calculated (isolated molecules, molecules kept rigid in the shapes that they have in contact, zero with the same shapes far apart, machine-learned potential, ±0.4 kJ/mol)

**tetramethylammonium, C[N+](C)(C)C and dimethyl disulfide, CSSC, H···S**

distance (Å): interaction energy (kJ/mol)
2.46: -36.6
2.66: -45.3
2.86: -47.3
3.06: -45.8
3.26: -42.8
3.56: -37.4
3.86: -32.1
4.36: -25.0
4.86: -19.9
5.86: -13.3
6.86: -8.9
8.86: -5.3

**CO[C@@](C)(O)Br and benzonitrile, N#Cc1ccccc1, H···N**

1.51: -13.5
1.71: -32.0
1.91: -36.0
2.11: -33.8
2.31: -29.5
2.61: -22.6
2.91: -16.9
3.41: -10.3
3.91: -6.4
4.91: -2.8
5.91: -1.4
7.91: -0.5

**acetonitrile, CC#N and dimethyl ether, COC, C···O**

2.89: -6.8
3.09: -15.4
3.29: -17.2
3.49: -16.2
3.69: -14.1
3.99: -10.9
4.29: -8.3
4.79: -5.3
5.29: -3.5
6.29: -1.7
7.29: -0.9
9.29: -0.4

**C=C[C@@H](Br)CO and 2-pyridone, O=c1cccc[nH]1, H···O**

1.43: -28.2
1.63: -54.5
1.83: -60.4
2.03: -57.1
2.23: -50.2
2.53: -38.8
2.83: -28.9
3.33: -17.4
3.83: -10.6
4.83: -4.5
5.83: -2.2
7.83: -0.8

**O=[N+]([O-])CO and chloroform, ClC(Cl)Cl, C···Cl**

3.13: -6.9
3.33: -15.8
3.53: -17.8
3.73: -16.7
3.93: -14.5
4.23: -10.9
4.53: -8.0
5.03: -4.6
5.53: -2.7
6.53: -1.0
7.53: -0.4
9.53: -0.1

**O=[N+]([O-])C(Cl)Cl and bromomethane, CBr, Cl···Br**

3.53: -12.2
3.73: -19.4
3.93: -21.0
4.13: -20.0
4.33: -17.8
4.63: -14.1
4.93: -10.9
5.43: -7.0
5.93: -4.5
6.93: -2.1
7.93: -1.1
9.93: -0.4